Distorted molecules: computed positions (Å) and forces (kcal/mol/Å, ±0.2); atoms in the order of the SMILES, hydrogens last

CC(=O)OCN(C=O)COC(F)(F)F:

Energy above the relaxed shape: 102.6 kcal/mol

22
positions, forces
C 0.942 -1.961 2.134 -41.4 3.5 -36.5
C 1.198 -0.856 1.235 24.9 122.9 -32.2
O 1.424 0.377 1.515 -25.3 -127.4 -22.8
O 1.232 -1.326 -0.163 -22.6 52.3 87.8
C 1.428 -0.197 -0.971 72.1 25.1 -82.6
N 0.317 0.508 -1.624 -29.2 -1.9 81.0
C -0.346 0.033 -2.852 52.0 12.8 139.7
O 0.117 -0.872 -3.396 31.1 -62.3 -77.8
C -0.410 1.225 -0.582 -74.0 76.5 -146.5
O -1.310 0.579 0.265 185.4 -167.8 -155.4
C -2.012 1.093 1.022 -131.7 168.2 208.3
F -2.551 0.306 1.888 -23.3 -48.6 21.7
F -2.987 1.760 0.437 -24.0 32.6 -7.1
F -1.390 2.072 2.004 -9.9 -25.4 -59.8
H -0.146 -2.199 1.970 24.6 -3.5 7.6
H 1.565 -2.692 1.667 6.1 -29.7 14.6
H 1.122 -1.643 3.117 9.6 -2.7 29.8
H 2.176 0.659 -0.517 -46.7 -59.7 -21.9
H 1.858 -0.714 -1.837 16.3 14.3 1.9
H -1.294 0.394 -2.837 -69.2 38.9 -24.7
H -1.030 2.066 -1.180 13.1 -45.8 22.1
H 0.140 1.891 -0.069 62.1 27.8 52.9

OB(O)/C=C(/O)Cc1ccco1:

Energy above the relaxed shape: 8.3 kcal/mol

21
positions, forces
O 0.916 -0.725 2.276 14.4 -15.4 12.5
B 2.028 -0.392 1.542 -34.4 17.3 -9.7
O 3.194 -0.981 1.856 13.1 -12.5 10.6
C 1.905 0.629 0.379 17.4 7.7 -5.1
C 0.830 1.292 -0.089 -14.5 -30.1 18.8
O 0.844 2.104 -1.148 19.0 15.2 -18.5
C -0.573 1.092 0.424 -13.5 11.7 -27.3
C -1.378 0.120 -0.442 31.1 79.4 71.8
C -1.022 -0.798 -1.288 49.4 -61.0 -59.9
C -2.243 -1.439 -1.688 13.6 -12.2 -17.1
C -3.205 -0.814 -1.028 -72.6 16.8 19.4
O -2.700 0.188 -0.224 -14.9 -20.8 -14.5
H 1.177 -1.391 2.940 -8.0 11.3 -9.7
H 3.919 -0.699 1.312 7.6 1.9 -4.7
H 2.845 0.871 -0.143 -5.5 -1.9 2.1
H 1.756 2.157 -1.495 -16.3 -0.6 5.9
H -0.562 0.745 1.436 1.4 -5.2 11.3
H -1.108 2.063 0.392 7.7 -10.1 0.9
H 0.015 -1.052 -1.644 -33.1 10.4 14.5
H -2.393 -2.220 -2.406 1.9 -3.9 -1.4
H -4.324 -0.909 -1.020 36.3 2.0 0.1

Sc1ccc(-c2ccco2)cc1:

Energy above the relaxed shape: 17.7 kcal/mol

20
positions, forces
S 0.621 -4.515 0.575 -1.8 -6.0 1.0
C 0.320 -2.802 0.358 -7.7 -23.1 28.7
C 0.619 -2.253 -0.849 -1.1 77.1 14.3
C 0.548 -0.852 -1.018 -29.0 -16.9 -7.9
C -0.054 -0.026 -0.064 39.3 -60.3 19.4
C -0.134 1.369 -0.260 -20.0 29.2 36.1
C 0.082 2.190 -1.292 16.7 41.6 -51.3
C -0.340 3.557 -0.983 2.1 -60.8 75.5
C -0.743 3.438 0.341 0.3 -22.5 7.0
O -0.617 2.083 0.826 -9.2 54.1 -43.8
C -0.302 -0.658 1.187 -20.9 16.0 17.3
C -0.168 -2.026 1.425 5.3 12.0 -14.0
H 0.123 -4.531 1.811 0.2 -5.7 2.1
H 1.015 -2.749 -1.654 18.4 -38.0 -35.2
H 0.784 -0.459 -1.994 4.7 3.1 -1.9
H 0.613 1.993 -2.225 -11.2 -9.7 8.4
H -0.155 4.453 -1.504 -3.0 14.2 -13.9
H -1.153 4.120 1.101 9.2 -10.6 -15.3
H -0.662 -0.025 2.007 2.7 -6.7 -8.6
H -0.405 -2.494 2.401 5.0 13.2 -17.8